**Geometry of C#CCc1cc(NN)c(F)c([P@@](C)[C@H](N)P(C)C)c1S, C13H20FN3P2S, calculated (gas phase, Å, at the energy minimum)**

Rotational constants (GHz): 0.356, 0.201, 0.168

40
C#CCc1cc(NN)c(F)c([P@@](C)[C@H](N)P(C)C)c1S
C -0.0582 2.7823 -2.3342
H 1.5346 -3.6239 -0.7977
H 1.9626 5.9120 -2.2339
C 1.3965 5.0141 -2.2539
H -3.4422 -1.4211 2.8142
H -0.2276 2.5179 -3.3806
H 0.0949 -4.5394 -0.3570
C 0.6079 -3.5854 -0.2299
H -2.2510 -1.2877 4.1073
C -1.5575 0.3938 1.6464
C 0.7415 4.0026 -2.2873
C 1.8002 1.7108 -1.0050
H -2.4953 -2.8416 3.3154
H -2.5574 0.4903 1.2241
C 2.3603 0.6448 -0.3136
H -2.4036 -0.3204 -1.3319
C 0.3944 -0.7269 -0.8583
P -0.5142 -2.3237 -0.9480
H -1.5213 0.9208 2.6005
S -1.7436 0.3243 -2.3174
H -0.8387 0.8587 0.9748
C 0.5492 1.5996 -1.6046
H 3.7440 0.0169 1.0132
H -3.3489 -2.3784 -0.7642
N -3.0266 -1.7704 -0.0194
N 4.1546 1.9436 0.6509
H 4.5787 2.3626 -0.1652
H -1.7667 -3.2927 0.8041
H 0.8353 -3.4280 0.8212
H -3.7233 -1.7990 0.7146
H 3.4168 2.5648 0.9697
H 2.3327 2.6478 -1.0762
N 3.6175 0.6943 0.2807
H -1.0478 2.9826 -1.9195
C -0.1556 0.3931 -1.5314
F 2.2193 -1.5348 0.4446
P -1.0999 -1.3533 1.9783
C -2.4622 -1.7650 3.1505
C 1.6299 -0.5431 -0.2568
C -1.7293 -2.2428 0.4754